Distorted molecules, calculated positions (bohr), relaxed positions (bohr), forces (hartree/bohr, ±0.00018) and work on the way back, half of force times distance (hartree). Atoms in the order of the SMILES, hydrogens last

CN(C)C[C@@H](CCO)N=O

atom x y z x0 y0 z0 Fx Fy Fz work
C1 -4.131 2.356 0.674 -4.131 2.356 0.674 -0.0029 -0.0017 -0.0005 0.0000
N2 -2.143 0.452 0.591 -2.143 0.452 0.591 0.0052 0.0147 -0.0077 0.0000
C3 -2.770 -1.625 2.288 -2.770 -1.625 2.288 0.0056 0.0036 0.0007 0.0000
C4 0.286 1.751 1.158 0.272 1.612 1.244 -0.0091 -0.0963 0.0659 0.0096
C5 2.564 -0.052 0.706 2.564 -0.052 0.706 -0.0021 0.0167 -0.0054 0.0000
C6 3.316 -0.330 -2.070 3.316 -0.330 -2.070 0.0023 -0.0012 -0.0002 0.0000
C7 1.588 -2.006 -3.656 1.588 -2.006 -3.656 0.0001 0.0004 0.0003 0.0000
O8 -0.729 -0.870 -4.294 -0.729 -0.870 -4.294 -0.0001 0.0003 0.0001 0.0000
N9 4.723 1.285 1.943 4.723 1.285 1.943 0.0008 -0.0019 -0.0007 0.0000
O10 6.027 -0.082 3.222 6.027 -0.082 3.222 -0.0004 0.0005 -0.0001 0.0000
H11 -3.707 3.853 -0.668 -3.707 3.853 -0.668 -0.0003 0.0003 -0.0003 0.0000
H12 -5.923 1.494 0.150 -5.923 1.494 0.150 -0.0005 0.0005 0.0001 0.0000
H13 -4.324 3.188 2.565 -4.324 3.188 2.565 0.0000 0.0002 0.0002 0.0000
H14 -1.396 -3.142 2.120 -1.396 -3.142 2.120 0.0001 0.0000 0.0002 0.0000
H15 -2.839 -1.004 4.267 -2.839 -1.004 4.267 0.0000 -0.0001 0.0007 0.0000
H16 -4.615 -2.375 1.772 -4.615 -2.375 1.772 0.0004 0.0009 -0.0006 0.0000
H17 0.291 2.143 3.255 0.291 2.143 3.255 0.0008 0.0057 -0.0163 0.0000
H18 0.467 3.352 0.154 0.467 3.352 0.154 0.0047 0.0560 -0.0368 0.0000
H19 2.406 -1.906 1.597 2.406 -1.906 1.597 -0.0043 0.0024 0.0010 0.0000
H20 3.444 1.533 -2.947 3.444 1.533 -2.947 0.0001 -0.0004 0.0000 0.0000
H21 5.208 -1.163 -2.107 5.208 -1.163 -2.107 0.0000 -0.0001 -0.0005 0.0000
H22 2.545 -2.423 -5.429 2.545 -2.423 -5.429 -0.0001 0.0000 -0.0001 0.0000
H23 1.296 -3.812 -2.677 1.296 -3.812 -2.677 0.0000 -0.0001 0.0000 0.0000
H24 -1.572 -0.477 -2.699 -1.572 -0.477 -2.699 -0.0001 -0.0002 -0.0001 0.0000

Sum of the work: 0.0096 hartree. Energy above the relaxed shape: 0.0090 hartree

C=C[C@@H](OC/C=C/CC(C)=O)OC(F)(F)F

atom x y z x0 y0 z0 Fx Fy Fz work
C1 7.766 -0.769 0.146 7.881 -0.745 -0.016 0.0718 0.1031 -0.0548 0.0098
C2 6.714 1.250 -1.059 6.680 1.130 -1.177 -0.0570 -0.0452 0.0042 0.0034
C3 3.543 1.017 -1.547 3.886 1.146 -1.508 0.1703 0.1094 -0.0387 0.0355
O4 2.819 3.298 -0.549 2.958 3.398 -0.607 0.1205 -0.0056 -0.0102 0.0084
C5 0.463 3.519 -0.316 0.259 3.485 -0.396 -0.1903 -0.0395 -0.0418 0.0218
C6 -0.832 2.058 1.763 -0.685 1.857 1.709 -0.0001 -0.0862 -0.0140 0.0090
C7 -2.164 -0.253 1.363 -2.311 -0.037 1.367 0.0176 0.0940 -0.0193 0.0088
C8 -3.317 -1.596 3.399 -3.326 -1.642 3.467 0.0137 -0.0417 0.0413 0.0023
C9 -6.135 -1.202 4.106 -6.125 -1.207 3.970 0.1529 -0.0977 -0.4552 0.0320
C10 -7.673 -1.526 1.670 -7.876 -1.277 1.726 -0.0853 0.1445 0.0877 0.0291
O11 -6.660 -0.818 5.954 -6.890 -0.830 6.091 -0.1445 0.0924 0.4280 0.0454
O12 3.538 1.007 -4.401 3.300 1.049 -4.209 -0.0425 -0.0171 0.0616 0.0106
C13 2.369 -1.158 -5.107 2.454 -1.155 -5.085 0.0096 0.0168 0.0088 0.0005
F14 0.105 -1.642 -3.842 0.227 -1.824 -4.047 0.0330 0.0055 -0.0296 0.0045
F15 2.003 -0.790 -7.548 2.114 -0.963 -7.551 -0.0097 -0.0308 0.0026 0.0021
F16 3.912 -3.148 -4.555 4.035 -3.076 -4.643 -0.0240 0.0089 -0.0175 -0.0004
H17 9.907 -0.686 0.107 9.908 -0.723 0.219 -0.0290 -0.0113 0.0124 0.0009
H18 6.783 -2.296 0.648 6.864 -2.354 0.730 -0.0348 -0.0573 0.0232 0.0012
H19 7.638 2.910 -1.934 7.666 2.750 -1.941 -0.0068 -0.0146 0.0106 0.0010
H20 3.006 -0.509 -0.605 2.991 -0.484 -0.609 -0.0410 -0.0695 0.0265 -0.0006
H21 -0.459 2.719 -2.259 -0.606 2.950 -2.190 0.0058 0.0242 0.0394 0.0037
H22 -0.358 5.311 -0.032 -0.156 5.465 -0.033 0.0114 0.0374 -0.0064 0.0040
H23 0.050 2.229 3.601 0.024 2.279 3.586 -0.0069 0.0080 0.0082 0.0002
H24 -2.860 -0.718 -0.538 -2.972 -0.442 -0.531 0.0087 0.0044 0.0058 0.0001
H25 -2.378 -1.336 5.233 -2.317 -1.301 5.226 0.0056 0.0015 -0.0067 0.0002
H26 -3.113 -3.617 2.904 -3.115 -3.639 2.969 -0.0058 0.0013 0.0066 0.0002
H27 -9.697 -1.130 2.296 -9.818 -1.376 2.372 0.0131 -0.0291 -0.0033 0.0027
H28 -7.491 -3.001 0.613 -7.442 -2.875 0.499 0.0174 -0.0877 -0.0638 -0.0015
H29 -7.761 0.356 0.696 -7.616 0.440 0.615 0.0265 -0.0181 -0.0055 0.0014

Sum of the work: 0.2366 hartree. Energy above the relaxed shape: 0.2220 hartree

OC/C(=C\C1CC1)C1CC1

atom x y z x0 y0 z0 Fx Fy Fz work
O1 0.239 -4.541 -3.434 0.301 -4.551 -3.432 0.0203 0.0078 -0.0133 0.0006
C2 0.707 -1.842 -3.286 0.726 -1.893 -3.264 -0.0057 -0.0276 0.0226 0.0009
C3 0.796 -1.038 -0.531 0.817 -1.020 -0.564 0.0033 0.0084 -0.0159 0.0004
C4 -0.994 0.428 0.482 -0.958 0.449 0.489 0.0092 0.0092 0.0318 0.0004
C5 -3.212 1.538 -0.714 -3.205 1.557 -0.724 -0.0084 0.0048 -0.0100 0.0001
C6 -4.060 4.128 0.100 -4.063 4.137 0.145 0.0035 0.0243 0.0195 0.0005
C7 -5.589 1.824 0.859 -5.570 1.848 0.850 0.0023 0.0009 0.0043 0.0000
C8 3.043 -1.925 0.888 3.032 -1.984 0.876 -0.0016 -0.0292 -0.0047 0.0009
C9 5.527 -0.478 0.859 5.477 -0.519 0.791 -0.0173 -0.0058 -0.0112 0.0009
C10 3.999 -0.680 3.192 3.995 -0.711 3.211 0.0097 -0.0131 0.0302 0.0005
H11 -1.263 -4.963 -2.580 -1.230 -4.907 -2.528 -0.0167 0.0013 0.0104 0.0000
H12 2.541 -1.678 -4.144 2.558 -1.584 -4.158 0.0061 0.0067 -0.0043 0.0004
H13 -0.716 -0.863 -4.356 -0.690 -0.867 -4.349 -0.0029 0.0070 -0.0045 -0.0001
H14 -0.783 0.992 2.533 -0.756 0.913 2.479 -0.0024 -0.0089 -0.0229 0.0009
H15 -3.492 1.200 -2.714 -3.506 1.146 -2.698 -0.0005 -0.0036 0.0031 0.0001
H16 -4.882 5.430 -1.332 -4.829 5.401 -1.258 0.0088 -0.0142 0.0128 0.0009
H17 -2.920 5.139 1.631 -2.955 5.034 1.605 -0.0183 -0.0178 -0.0245 0.0016
H18 -7.386 1.497 -0.095 -7.362 1.554 -0.075 0.0059 0.0017 0.0053 0.0002
H19 -5.461 1.166 2.836 -5.478 1.205 2.784 -0.0021 0.0058 -0.0151 0.0005
H20 3.237 -4.012 0.829 3.255 -4.015 0.804 0.0006 0.0162 0.0005 0.0000
H21 5.380 1.254 -0.141 5.440 1.279 -0.178 0.0062 0.0126 -0.0061 0.0005
H22 7.191 -1.578 0.643 7.225 -1.557 0.639 0.0117 -0.0028 -0.0003 0.0002
H23 3.060 1.000 3.826 3.045 0.977 3.855 -0.0012 0.0035 0.0039 0.0000
H24 4.787 -1.915 4.697 4.739 -1.890 4.698 -0.0106 0.0128 -0.0116 0.0004

Sum of the work: 0.0108 hartree. Energy above the relaxed shape: 0.0110 hartree